## Calculated vibrations (isolated molecules, harmonic)

### CC(=O)N[C@@H](B(O)O)c1ccccc1, C9H12BNO3

Frequencies (harmonic, cm-1): 29, 45, 70, 78, 88, 108, 172, 225, 235, 272, 309, 330, 410, 437, 458, 478, 546, 563, 616, 629, 643, 649, 693, 711, 770, 818, 859, 862, 877, 929, 988, 1002, 1007, 1010, 1021, 1035, 1051, 1064, 1093, 1108, 1164, 1174, 1201, 1204, 1265, 1288, 1323, 1345, 1368, 1402, 1411, 1460, 1480, 1488, 1492, 1534, 1549, 1633, 1655, 1702, 3013, 3060, 3146, 3149, 3173, 3175, 3188, 3197, 3208, 3540, 3633, 3843
Zero-point energy: 5.688 eV
Entropy at 298.15 K (vibrations below 60 cm^-1 counted as 60): 488.5 J/(mol K)
Rotational constants (GHz): 1.097, 0.441, 0.366

### CC(=O)N[C@@H](CC(=O)O)c1ccccc1, C11H13NO3

Frequencies (harmonic, cm-1): 18, 25, 32, 58, 71, 86, 106, 159, 213, 238, 286, 331, 339, 408, 463, 502, 530, 550, 570, 606, 621, 634, 672, 681, 709, 734, 777, 796, 856, 865, 925, 970, 983, 987, 1006, 1014, 1020, 1043, 1054, 1060, 1100, 1142, 1173, 1188, 1201, 1212, 1262, 1266, 1309, 1320, 1334, 1354, 1394, 1410, 1427, 1468, 1481, 1488, 1496, 1533, 1545, 1635, 1654, 1746, 1798, 3056, 3057, 3087, 3130, 3139, 3150, 3165, 3182, 3192, 3200, 3208, 3624, 3762
Zero-point energy: 6.192 eV
Entropy at 298.15 K (vibrations below 60 cm^-1 counted as 60): 511.7 J/(mol K)
Rotational constants (GHz): 0.648, 0.520, 0.361

### CC(=O)N[C@@H](N)c1ccccc1, C9H12N2O

Frequencies (harmonic, cm-1): 36, 41, 67, 88, 123, 199, 230, 292, 342, 387, 408, 421, 440, 492, 527, 603, 627, 650, 660, 714, 761, 818, 868, 898, 939, 987, 998, 1010, 1011, 1018, 1050, 1060, 1072, 1098, 1132, 1173, 1198, 1200, 1242, 1261, 1327, 1354, 1372, 1408, 1433, 1480, 1483, 1492, 1530, 1536, 1632, 1654, 1664, 1735, 3058, 3069, 3141, 3151, 3176, 3186, 3195, 3207, 3218, 3495, 3584, 3642
Zero-point energy: 5.478 eV
Entropy at 298.15 K (vibrations below 60 cm^-1 counted as 60): 449.9 J/(mol K)
Rotational constants (GHz): 2.193, 0.502, 0.432

### CC(=O)N[C@@H](OC(F)(F)F)c1ccccc1, C10H10F3NO2

Frequencies (harmonic, cm-1): 16, 27, 42, 53, 56, 67, 84, 160, 201, 225, 272, 310, 338, 407, 436, 447, 463, 494, 553, 593, 609, 623, 632, 648, 679, 711, 713, 774, 846, 863, 903, 935, 989, 993, 1001, 1011, 1019, 1031, 1051, 1062, 1104, 1174, 1177, 1197, 1200, 1226, 1254, 1270, 1315, 1323, 1349, 1367, 1406, 1426, 1477, 1490, 1496, 1534, 1539, 1637, 1657, 1777, 3055, 3114, 3129, 3172, 3177, 3187, 3196, 3204, 3212, 3644
Zero-point energy: 5.258 eV
Entropy at 298.15 K (vibrations below 60 cm^-1 counted as 60): 525.8 J/(mol K)
Rotational constants (GHz): 0.612, 0.426, 0.295